Calculated bond lengths and angles of CN(C)[C@@H]1Cc2nonc21 (isolated molecules, atoms numbered as in the SMILES, hydrogens last)

bond    length (Å)
C1-N2   1.456
N2-C3   1.455
N2-C4   1.431
C4-C5   1.586
C5-C6   1.516
C6:N7   1.295
N7:O8   1.401
O8:N9   1.406
N9:C10  1.296
C10-C4  1.561
C10:C6  1.399

angle      value (degrees)
C1-N2-C3   110.0
C1-N2-C4   110.5
C3-N2-C4   113.2
N2-C4-C5   117.5
N2-C4-C10  120.4
C5-C4-C10  86.0
C4-C5-C6   87.0
C5-C6-N7   153.9
C5-C6-C10  94.8
N7-C6-C10  111.3
C6-N7-O8   102.6
N7-O8-N9   112.4
O8-N9-C10  102.7
N9-C10-C4  156.9